Bond dissociation enthalpies of N#CC1CCC=CC1Br (calculated, gas phase, 298.15 K, from a machine-learned potential, ±2 kJ/mol)

bond: radicals formed | bond dissociation enthalpy (kJ/mol)
- C-C: [C]#N + BrC1[CH]CCC=C1 | 480.2
- C-Br: N#CC1[CH]C=CCC1 + [Br] | 234.7
- C-H: N#C[C]1CCC=CC1Br + [H] | 373.6
- C-H: N#CC1[CH]CC=CC1Br + [H] | 422.1
- C-H: N#CC1C[CH]C=CC1Br + [H] | 352.0
- C-H: N#CC1CC[C]=CC1Br + [H] | 460.9
- C-H: N#CC1CCC=[C]C1Br + [H] | 467.7
- C-H: N#CC1CCC=C[C]1Br + [H] | 358.2